Deprotonation enthalpies of C#CCC(C)NC(C)=O, computed (gas phase, 298.15 K, from a machine-learned potential, ±0.02 eV):

ion formed	atom	deprotonation enthalpy (eV)
C#CCC(C)[N-]C(C)=O	N	15.409
[C-]#CCC(C)NC(C)=O	C	15.964
C#CCC(C)NC([CH2-])=O	C	16.233